Bond dissociation enthalpy by substituent, calculated (isolated molecules, 298.15 K, ±1.8 kJ/mol)

| substituent | molecule | product | bond dissociation enthalpy (kJ/mol) |
| --- | --- | --- | --- |
| tert-butyl | CC(C)(C)c1cocc1Br | CC(C)(C)c1co[c]c1Br + [H] | 506.5 |
| isopropyl | CC(C)c1cocc1Br | CC(C)c1co[c]c1Br + [H] | 506.6 |
| methyl | Cc1cocc1Br | Cc1co[c]c1Br + [H] | 507.2 |
| aminomethyl | NCc1cocc1Br | NCc1co[c]c1Br + [H] | 507.3 |
| phenyl | Brc1cocc1-c1ccccc1 | Brc1[c]occ1-c1ccccc1 + [H] | 507.8 |
| acetoxy | CC(=O)Oc1cocc1Br | CC(=O)Oc1co[c]c1Br + [H] | 507.9 |
| hydroxymethyl | OCc1cocc1Br | OCc1co[c]c1Br + [H] | 508.1 |
| chloro | Clc1cocc1Br | Clc1co[c]c1Br + [H] | 508.5 |
| acetyl | CC(=O)c1cocc1Br | CC(=O)c1co[c]c1Br + [H] | 509.4 |
| methoxycarbonyl | COC(=O)c1cocc1Br | COC(=O)c1co[c]c1Br + [H] | 510.6 |
| formyl | O=Cc1cocc1Br | O=Cc1co[c]c1Br + [H] | 510.7 |
| cyano | N#Cc1cocc1Br | N#Cc1co[c]c1Br + [H] | 512.4 |